Deprotonation enthalpies (calculated, isolated molecules, 298.15 K, from a machine-learned potential, ±0.02 eV)

COc1cccc2cc(O)[nH]c12:

ion formed	atom	deprotonation enthalpy (eV)
COc1cccc2cc([O-])[nH]c12	O	14.608
COc1cccc2cc(O)[n-]c12	N	14.954

O=[N+]([O-])c1c[nH]cn1:

ion formed	atom	deprotonation enthalpy (eV)
O=[N+]([O-])c1c[n-]cn1	N	14.174

COC(=O)c1c[nH]c(C(N)=O)n1:

ion formed	atom	deprotonation enthalpy (eV)
COC(=O)c1c[n-]c(C(N)=O)n1	N	14.476
COC(=O)c1c[nH]c(C([NH-])=O)n1	N	15.244

COC(=N)CNC(C)=O:

ion formed	atom	deprotonation enthalpy (eV)
COC(=N)C[N-]C(C)=O	N	15.178
[CH2-]C(=O)NCC(=N)OC	C	16.022

C=COC(=O)CNC(C)=O:

ion formed	atom	deprotonation enthalpy (eV)
C=COC(=O)[CH-]NC(C)=O	C	15.209
C=COC(=O)C[N-]C(C)=O	N	15.293
C=COC(=O)CNC([CH2-])=O	C	16.145

O=CN1CC(C(=O)O)CC1=O:

ion formed	atom	deprotonation enthalpy (eV)
O=CN1CC(C(=O)[O-])CC1=O	O	14.292
O=CN1CC(C(=O)O)[CH-]C1=O	C	14.828
O=CN1C[C-](C(=O)O)CC1=O	C	15.212

O=C1OCC(CCl)C1CO:

ion formed	atom	deprotonation enthalpy (eV)
O=C1OCC(CCl)[C-]1CO	C	15.241
O=C1OCC(CCl)C1C[O-]	O	15.489